Conformers (calculated, gas phase, atoms numbered as in the SMILES, hydrogens last, machine-learned potential, ±0.004 eV):

C(=N\[C@@H]1CCNCCN1)/c1ccccc1:

| conformer | shape | relative energy (eV) |
| --- | --- | --- |
| 1 | C1-N2-C3-C4 127°; N2-C1-C10-C11 -180° | 0.000 |
| 2 | C1-N2-C3-C4 -96°; N2-C1-C10-C11 180° | 0.015 |
| 3 | C1-N2-C3-C4 114°; N2-C1-C10-C11 -1° | 0.055 |
| 4 | C1-N2-C3-C4 -113°; N2-C1-C10-C11 179° | 0.093 |
| 5 | C1-N2-C3-C4 -105°; N2-C1-C10-C11 179° | 0.117 |

C(=N/[C@@H]1CCNCCS1)/n1nc2ncnnc2n1:

| conformer | shape | relative energy (eV) |
| --- | --- | --- |
| 1 | C1-N2-C3-C4 -153°; N2-C1-N10-N11 7° | 0.000 |
| 2 | C1-N2-C3-C4 -97°; N2-C1-N10-N11 13° | 0.010 |
| 3 | C1-N2-C3-C4 -98°; N2-C1-N10-N11 -167° | 0.012 |
| 4 | C1-N2-C3-C4 -96°; N2-C1-N10-N11 13° | 0.051 |
| 5 | C1-N2-C3-C4 -152°; N2-C1-N10-N11 -173° | 0.074 |

C(=N\[C@@H]1CCNCCS1)/n1nc2ncnnc2n1:

| conformer | shape | relative energy (eV) |
| --- | --- | --- |
| 1 | C1-N2-C3-C4 124°; N2-C1-N10-N11 -1° | 0.000 |
| 2 | C1-N2-C3-C4 124°; N2-C1-N10-N11 179° | 0.005 |
| 3 | C1-N2-C3-C4 -123°; N2-C1-N10-N11 0° | 0.049 |
| 4 | C1-N2-C3-C4 -123°; N2-C1-N10-N11 -180° | 0.053 |
| 5 | C1-N2-C3-C4 -139°; N2-C1-N10-N11 179° | 0.084 |

C(=N/[C@@H]1CCOC1)/N1CC[C@@H]2CCCS[C@H]2C1:

| conformer | shape | relative energy (eV) |
| --- | --- | --- |
| 1 | C1-N2-C3-C4 -86°; N2-C1-N8-C9 -8°; C10 on C11 equatorial; C17 on C16 equatorial | 0.000 |
| 2 | C1-N2-C3-C4 -158°; N2-C1-N8-C9 158°; C10 on C11 equatorial; C17 on C16 equatorial | 0.018 |
| 3 | C1-N2-C3-C4 -174°; N2-C1-N8-C9 -1°; C10 on C11 equatorial; C17 on C16 equatorial | 0.021 |
| 4 | C1-N2-C3-C4 -145°; N2-C1-N8-C9 -42°; C10 on C11 equatorial; C17 on C16 equatorial | 0.027 |
| 5 | C1-N2-C3-C4 -69°; N2-C1-N8-C9 -175°; C10 on C11 equatorial; C17 on C16 equatorial | 0.040 |

C(=N/[C@@H]1CCOC1)/N1CC[C@H]2CCCS[C@@H]2C1:

| conformer | shape | relative energy (eV) |
| --- | --- | --- |
| 1 | C1-N2-C3-C4 90°; N2-C1-N8-C9 -42°; C10 on C11 equatorial; C17 on C16 equatorial | 0.000 |
| 2 | C1-N2-C3-C4 -146°; N2-C1-N8-C9 -179° | 0.040 |
| 3 | C1-N2-C3-C4 -170°; N2-C1-N8-C9 -177°; C10 on C11 equatorial; C17 on C16 equatorial | 0.109 |
| 4 | C1-N2-C3-C4 -175°; N2-C1-N8-C9 177°; C10 on C11 equatorial; C17 on C16 equatorial | 0.123 |

C(=N/[C@@H]1CCOCN1)/c1ccsc1:

| conformer | shape | relative energy (eV) |
| --- | --- | --- |
| 1 | C1-N2-C3-C4 -150°; N2-C1-C9-C10 148°; N2 on C3 axial | 0.000 |
| 2 | C1-N2-C3-C4 -151°; N2-C1-C9-C10 -17°; N2 on C3 axial | 0.142 |
| 3 | C1-N2-C3-C4 -150°; N2-C1-C9-C10 151° | 0.165 |
| 4 | C1-N2-C3-C4 -148°; N2-C1-C9-C10 -30° | 0.182 |
| 5 | C1-N2-C3-C4 -82°; N2-C1-C9-C10 -49°; N2 on C3 axial | 0.198 |